Bond dissociation enthalpies of C#CCCC[N+](C)(C)[O-], computed (isolated molecules, 298.15 K, ±0.5 kcal/mol)

| bond | radicals formed | bond dissociation enthalpy (kcal/mol) |
| --- | --- | --- |
| C-C | [C]#C + [CH2]CC[N+](C)(C)[O-] | 125.3 |
| C-C | C#C[CH2] + [CH2]C[N+](C)(C)[O-] | 78.7 |
| C-C | C#CC[CH2] + [CH2][N+](C)(C)[O-] | 91.6 |
| C-H | [C]#CCCC[N+](C)(C)[O-] + [H] | 132.7 |
| C-H | C#C[CH]CC[N+](C)(C)[O-] + [H] | 89.3 |
| C-H | C#CC[CH]C[N+](C)(C)[O-] + [H] | 98.5 |
| C-H | C#CCC[CH][N+](C)(C)[O-] + [H] | 99.8 |
| C-H | C#CCCC[N+]([CH2])(C)[O-] + [H] | 101.8 |